Deprotonation enthalpies, calculated (isolated molecules, 298.15 K, ±2 kJ/mol)

**O=C(C=CC[N+](=O)[O-])Cc1ccccc1**

| ion formed | atom | deprotonation enthalpy (kJ/mol) |
| --- | --- | --- |
| O=C(C=C[CH-][N+](=O)[O-])Cc1ccccc1 | C | 1354.3 |
| O=C(C=CC[N+](=O)[O-])[CH-]c1ccccc1 | C | 1403.1 |

**O=C(C=CCc1ccccc1)Cc1ccccc1**

| ion formed | atom | deprotonation enthalpy (kJ/mol) |
| --- | --- | --- |
| O=C(C=CCc1ccccc1)[CH-]c1ccccc1 | C | 1442.7 |

**O=C(O)CC(=O)C=CCBr**

| ion formed | atom | deprotonation enthalpy (kJ/mol) |
| --- | --- | --- |
| O=C(O)[CH-]C(=O)C=CCBr | C | 1348.3 |
| O=C([O-])CC(=O)C=CCBr | O | 1388.7 |

**O=C(O)CC(=O)C=CCC(F)(F)F**

| ion formed | atom | deprotonation enthalpy (kJ/mol) |
| --- | --- | --- |
| O=C(O)[CH-]C(=O)C=CCC(F)(F)F | C | 1345.5 |
| O=C([O-])CC(=O)C=CCC(F)(F)F | O | 1387.1 |

**O=C(O)CC(=O)C=CCC1CC1**

| ion formed | atom | deprotonation enthalpy (kJ/mol) |
| --- | --- | --- |
| O=C(O)[CH-]C(=O)C=CCC1CC1 | C | 1376.6 |
| O=C([O-])CC(=O)C=CCC1CC1 | O | 1411.0 |

**O=C(O)CC(=O)C=CCCc1ccccc1**

| ion formed | atom | deprotonation enthalpy (kJ/mol) |
| --- | --- | --- |
| O=C(O)[CH-]C(=O)C=CCCc1ccccc1 | C | 1376.2 |
| O=C([O-])CC(=O)C=CCCc1ccccc1 | O | 1401.6 |